Conformers, calculated (gas phase, atoms numbered as in the SMILES, hydrogens last, ±0.004 eV)

**COC(=O)/C(=N/c1nn[nH]n1)c1cnco1**

conformer,shape,relative energy (eV)
1,C1-O2-C3-O4 1°; O2-C3-C5-N6 27°; C5-N6-C7-N8 -56°; C3-C5-C12-C13 -18°,0.000
2,C1-O2-C3-O4 1°; O2-C3-C5-N6 26°; C5-N6-C7-N8 96°; C3-C5-C12-C13 -3°,0.018
3,C1-O2-C3-O4 2°; O2-C3-C5-N6 52°; C5-N6-C7-N8 -45°; C3-C5-C12-C13 -148°,0.061
4,C1-O2-C3-O4 1°; O2-C3-C5-N6 47°; C5-N6-C7-N8 74°; C3-C5-C12-C13 -152°,0.088

**COC(=O)/C(=N\c1nn[nH]n1)c1cnco1**

conformer,shape,relative energy (eV)
1,C1-O2-C3-O4 9°; O2-C3-C5-N6 55°; C5-N6-C7-N8 35°; C3-C5-C12-C13 -3°,0.000
2,C1-O2-C3-O4 6°; O2-C3-C5-N6 106°; C5-N6-C7-N8 -26°; C3-C5-C12-C13 -179°,0.024
3,C1-O2-C3-O4 -6°; O2-C3-C5-N6 -119°; C5-N6-C7-N8 36°; C3-C5-C12-C13 -4°,0.026
4,C1-O2-C3-O4 -3°; O2-C3-C5-N6 -110°; C5-N6-C7-N8 -153°; C3-C5-C12-C13 -179°,0.082